Tautomers (calculated, gas phase, 298.15 K, ±0.5 kcal/mol):

tautomer A: tautomer B; ΔH (A to B) (kcal/mol); ΔG (A to B) (kcal/mol); B at equilibrium (%)
CC(=O)Oc1csc(Br)n1: C=C(O)Oc1csc(Br)n1; 24.7; 25.4; <1
COCC(=O)C=C(O)S(C)(=O)=O: COCC(=O)CC(=O)S(C)(=O)=O; -0.1; -0.7; 77
COCC(=O)C=C(O)S(C)(=O)=O: COCC(O)=CC(=O)S(C)(=O)=O; -2.4; -2.6; 99
COCC(=O)C=C(O)S(C)(=O)=O: COC=C(O)CC(=O)S(C)(=O)=O; 6.6; 6.0; <1
COCC(=O)C=C(O)S(C)(=O)=O: COC=C(O)C=C(O)S(C)(=O)=O; 8.9; 8.7; <1
CSc1cccnc1C: C=C1NC=CC=C1SC; 21.1; 21.6; <1
CN(C)C1CC(=O)N(C(=O)O)C1: CN(C)C1C=C(O)N(C(=O)O)C1; 21.1; 20.9; <1